Conformers (calculated, gas phase, atoms numbered as in the SMILES, hydrogens last, ±0.1 kcal/mol)

Nc1ccc([C@@H](F)CC2CC2)cc1

| conformer | shape | relative energy (kcal/mol) |
| --- | --- | --- |
| 1 | H14-N1-C2-C3 157°; C4-C5-C6-F7 -47°; C5-C6-C8-C9 63°; C6-C8-C9-C10 80° | 0.00 |
| 2 | H14-N1-C2-C3 -26°; C4-C5-C6-F7 135°; C5-C6-C8-C9 65°; C6-C8-C9-C10 -155° | 0.22 |
| 3 | H14-N1-C2-C3 -155°; C4-C5-C6-F7 151°; C5-C6-C8-C9 177°; C6-C8-C9-C10 -150° | 0.36 |
| 4 | H14-N1-C2-C3 -27°; C4-C5-C6-F7 -24°; C5-C6-C8-C9 -60°; C6-C8-C9-C10 87° | 0.67 |
| 5 | H14-N1-C2-C3 156°; C4-C5-C6-F7 -29°; C5-C6-C8-C9 -54°; C6-C8-C9-C10 -151° | 0.86 |

Nc1ccc([C@@H](F)CCF)cc1

| conformer | shape | relative energy (kcal/mol) |
| --- | --- | --- |
| 1 | H13-N1-C2-C3 -156°; C4-C5-C6-F7 138°; C5-C6-C8-C9 61°; C6-C8-C9-F10 60° | 0.00 |
| 2 | H13-N1-C2-C3 -26°; C4-C5-C6-F7 136°; C5-C6-C8-C9 178°; C6-C8-C9-F10 -64° | 0.02 |
| 3 | H13-N1-C2-C3 -26°; C4-C5-C6-F7 131°; C5-C6-C8-C9 180°; C6-C8-C9-F10 -177° | 1.01 |
| 4 | H13-N1-C2-C3 -27°; C4-C5-C6-F7 169°; C5-C6-C8-C9 -58°; C6-C8-C9-F10 -179° | 1.38 |
| 5 | H13-N1-C2-C3 -156°; C4-C5-C6-F7 -18°; C5-C6-C8-C9 -57°; C6-C8-C9-F10 81° | 2.44 |

Nc1ccc([C@@H](F)COc2ccccc2)cc1

| conformer | shape | relative energy (kcal/mol) |
| --- | --- | --- |
| 1 | H18-N1-C2-C3 156°; C4-C5-C6-F7 -33°; C5-C6-C8-O9 172°; C6-C8-O9-C10 -178°; C8-O9-C10-C11 0° | 0.00 |
| 2 | H18-N1-C2-C3 -156°; C4-C5-C6-F7 144°; C5-C6-C8-O9 67°; C6-C8-O9-C10 -177°; C8-O9-C10-C11 -2° | 0.34 |
| 3 | H18-N1-C2-C3 26°; C4-C5-C6-F7 143°; C5-C6-C8-O9 174°; C6-C8-O9-C10 -78°; C8-O9-C10-C11 176° | 0.78 |
| 4 | H18-N1-C2-C3 -26°; C4-C5-C6-F7 142°; C5-C6-C8-O9 -55°; C6-C8-O9-C10 176°; C8-O9-C10-C11 -177° | 0.96 |
| 5 | H18-N1-C2-C3 27°; C4-C5-C6-F7 -42°; C5-C6-C8-O9 62°; C6-C8-O9-C10 77°; C8-O9-C10-C11 6° | 1.01 |

Nc1ccc(C[C@@H](F)C(F)(F)F)cc1

| conformer | shape | relative energy (kcal/mol) |
| --- | --- | --- |
| 1 | H15-N1-C2-C3 156°; C4-C5-C6-C7 96°; C5-C6-C7-F8 66°; C6-C7-C9-F10 -57° | 0.00 |
| 2 | H15-N1-C2-C3 -156°; C4-C5-C6-C7 105°; C5-C6-C7-F8 166°; C6-C7-C9-F10 -175° | 0.99 |
| 3 | H15-N1-C2-C3 -27°; C4-C5-C6-C7 75°; C5-C6-C7-F8 -63°; C6-C7-C9-F10 52° | 1.40 |

Nc1ccc(C[C@@H](F)[C@@H]2CO2)cc1

| conformer | shape | relative energy (kcal/mol) |
| --- | --- | --- |
| 1 | H14-N1-C2-C3 156°; C4-C5-C6-C7 82°; C5-C6-C7-F8 -66°; C6-C7-C9-C10 141° | 0.00 |
| 2 | H14-N1-C2-C3 157°; C4-C5-C6-C7 -87°; C5-C6-C7-F8 67°; C6-C7-C9-C10 145° | 0.43 |
| 3 | H14-N1-C2-C3 26°; C4-C5-C6-C7 73°; C5-C6-C7-F8 -70°; C6-C7-C9-C10 -102° | 0.86 |
| 4 | H14-N1-C2-C3 -26°; C4-C5-C6-C7 -75°; C5-C6-C7-F8 174°; C6-C7-C9-C10 -101° | 0.91 |
| 5 | H14-N1-C2-C3 -156°; C4-C5-C6-C7 94°; C5-C6-C7-F8 176°; C6-C7-C9-C10 160° | 1.27 |

Nc1ccc(C[C@@H](F)[C@H]2CO2)cc1

| conformer | shape | relative energy (kcal/mol) |
| --- | --- | --- |
| 1 | H14-N1-C2-C3 156°; C4-C5-C6-C7 91°; C5-C6-C7-F8 177°; C6-C7-C9-C10 -129° | 0.00 |
| 2 | H14-N1-C2-C3 27°; C4-C5-C6-C7 102°; C5-C6-C7-F8 173°; C6-C7-C9-C10 90° | 0.12 |
| 3 | H14-N1-C2-C3 27°; C4-C5-C6-C7 -78°; C5-C6-C7-F8 173°; C6-C7-C9-C10 90° | 0.19 |
| 4 | H14-N1-C2-C3 156°; C4-C5-C6-C7 95°; C5-C6-C7-F8 64°; C6-C7-C9-C10 -133° | 1.24 |
| 5 | H14-N1-C2-C3 -156°; C4-C5-C6-C7 98°; C5-C6-C7-F8 64°; C6-C7-C9-C10 92° | 1.36 |